Distorted molecules, calculated positions (Å), displacements from the relaxed shape (Å), forces (eV/Å, ±0.009) and work on the way back, half of force times distance (eV). Atoms in the order of the SMILES, hydrogens last

Nc1ccc(CC(=O)/C=C(\O)C(=O)O)cc1

atom x y z dx dy dz Fx Fy Fz work
N1 1.06 -0.43 4.36 -0.09 -0.18 0.02 3.21 1.80 -2.58 0.33
C2 0.81 0.25 3.07 0.10 0.01 -0.04 -15.45 -8.82 14.60 1.11
C3 1.51 0.82 2.32 -0.12 0.11 0.15 12.26 4.69 -13.18 1.47
C4 1.23 1.03 0.86 0.04 -0.22 -0.11 -2.23 3.64 3.63 0.64
C5 -0.17 1.34 0.73 0.00 0.00 0.06 4.08 0.96 -4.36 0.13
C6 -0.57 1.94 -0.67 0.06 0.05 -0.01 1.80 -0.03 -1.26 -0.06
C7 -0.17 0.90 -1.75 0.03 -0.07 0.01 2.97 3.72 -4.38 0.11
O8 0.73 1.42 -2.76 0.11 0.09 -0.14 -4.17 -4.24 4.63 0.74
C9 -0.84 -0.40 -1.89 -0.08 -0.02 -0.11 4.57 2.46 -2.54 0.07
C10 -0.41 -1.37 -2.71 -0.03 -0.13 0.04 3.02 1.62 -3.13 0.21
O11 0.68 -1.05 -3.76 0.19 -0.09 -0.05 -3.78 1.45 5.09 0.55
C12 -0.98 -2.74 -2.72 -0.04 -0.10 0.10 8.22 2.81 -9.37 0.77
O13 -1.69 -3.23 -2.04 0.05 -0.17 -0.01 -7.79 -4.23 8.17 -0.12
O14 -0.47 -3.47 -3.80 -0.02 -0.10 0.03 1.27 2.82 -0.91 0.17
C15 -1.06 1.00 1.65 0.02 0.13 0.03 -6.89 -3.64 5.56 0.22
C16 -0.84 0.29 3.03 -0.19 -0.04 0.21 12.11 7.44 -14.57 2.83
H17 2.11 -0.65 4.39 0.03 -0.02 0.06 -2.58 -0.39 0.82 0.01
H18 0.29 -0.95 4.79 -0.21 -0.07 0.00 1.15 -0.03 -0.43 0.12
H19 2.63 0.67 2.32 -0.06 0.01 -0.06 -0.85 0.38 1.15 0.01
H20 1.97 1.70 0.36 0.06 0.09 0.11 -0.49 -1.25 -0.25 0.08
H21 -1.61 1.94 -0.80 0.11 -0.04 -0.13 -1.78 0.20 0.34 0.12
H22 -0.22 3.05 -1.07 -0.02 0.18 -0.21 -0.32 -2.98 1.57 0.43
H23 -1.44 -0.60 -1.15 0.02 0.11 -0.11 -3.62 -1.37 3.82 0.32
H24 0.77 0.04 -3.31 0.00 0.06 0.24 0.70 -1.43 -2.02 0.29
H25 0.09 -2.78 -4.35 -0.08 0.05 -0.03 -1.31 -2.00 1.41 0.02
H26 -2.22 1.03 1.34 -0.07 0.10 -0.07 2.58 0.42 0.73 0.09
H27 -1.36 -0.06 3.68 0.02 -0.04 0.14 -6.67 -3.99 7.47 -0.54

Sum of the work: 10.14 eV. Energy above the relaxed shape: 10.44 eV

CC[C@H](O)Cc1ccccc1

atom x y z dx dy dz Fx Fy Fz work
C1 -3.77 1.03 -0.26 -0.12 0.04 0.12 5.85 0.72 -3.42 0.54
C2 -2.64 -0.14 -0.91 -0.01 -0.08 -0.12 -1.56 3.58 6.15 0.50
C3 -1.34 0.35 -0.29 -0.08 0.15 -0.08 0.10 -9.62 3.72 0.87
O4 -0.87 1.48 -0.68 -0.04 0.02 0.02 1.15 3.74 -1.48 0.00
C5 -0.27 -1.00 -0.64 0.00 -0.10 -0.05 1.26 3.32 -0.48 0.15
C6 1.25 -0.75 0.00 0.15 -0.10 0.01 -9.53 3.88 -25.62 1.04
C7 2.16 -0.14 -0.74 0.07 -0.13 0.01 3.97 2.32 -0.77 0.02
C8 3.40 0.26 -0.14 0.08 -0.02 0.05 -6.40 -1.29 -5.64 0.38
C9 3.65 -0.02 1.08 0.06 0.04 -0.05 2.12 -1.44 7.85 0.16
C10 2.67 -0.63 1.83 0.06 0.07 -0.05 -2.28 -1.99 1.89 0.19
C11 1.36 -0.99 1.07 -0.01 0.00 -0.25 4.60 -6.92 33.56 4.22
H12 -4.61 0.82 -0.76 0.02 0.05 0.04 -3.43 -0.35 -1.57 0.07
H13 -3.87 0.94 0.78 -0.12 -0.09 0.07 0.23 0.12 1.29 -0.03
H14 -3.26 2.03 -0.72 0.09 0.05 0.00 -1.59 -2.10 1.75 0.12
H15 -2.60 -0.05 -1.90 -0.06 0.04 -0.02 -0.10 0.33 -4.00 -0.05
H16 -2.99 -1.10 -0.57 -0.03 -0.05 -0.10 0.38 -0.39 0.10 0.00
H17 -1.34 0.12 0.90 0.00 -0.12 0.02 -0.55 1.29 -2.00 0.10
H18 0.02 1.50 -0.35 -0.03 -0.13 0.00 0.62 0.59 -0.01 0.05
H19 -0.20 -0.80 -1.76 0.01 0.15 -0.08 -0.15 -1.46 1.14 0.16
H20 -0.71 -1.90 -0.17 -0.06 -0.04 0.06 0.21 0.39 -0.92 0.04
H21 1.89 0.11 -1.73 0.01 -0.14 0.05 0.27 0.33 -1.21 0.05
H22 4.01 0.63 -0.79 -0.07 -0.15 -0.01 3.85 2.46 -3.18 0.30
H23 4.64 0.24 1.51 0.09 0.07 -0.06 -0.82 -0.22 -0.13 0.04
H24 2.79 -0.97 3.05 -0.02 0.01 0.14 -0.33 1.14 -3.85 0.26
H25 0.54 -1.53 1.95 -0.08 -0.04 0.04 2.11 1.54 -3.18 0.18

Sum of the work: 9.38 eV. Energy above the relaxed shape: 8.80 eV

C/N=C(/Cc1ccc([N+](=O)[O-])cc1)OC

atom x y z dx dy dz Fx Fy Fz work
C1 -1.21 3.46 1.54 0.00 0.00 0.00 -0.07 0.20 -3.35 0.00
N2 -0.48 2.24 1.85 0.00 0.00 0.00 -0.16 0.43 -0.28 0.00
C3 -0.96 1.16 1.40 0.00 0.00 0.00 -0.16 -0.14 -0.07 0.00
C4 -0.24 -0.14 1.64 0.00 0.00 0.00 0.01 0.02 0.05 0.00
C5 0.51 -0.63 0.42 0.00 0.00 0.00 0.01 0.03 -0.03 0.00
C6 1.21 0.28 -0.38 0.00 0.00 0.00 -0.01 -0.02 0.02 0.00
C7 1.93 -0.17 -1.49 0.00 0.00 0.00 0.02 0.03 -0.04 0.00
C8 1.94 -1.52 -1.77 0.00 0.00 0.00 -0.02 0.00 0.01 0.00
N9 2.69 -1.99 -2.94 0.00 0.00 0.00 0.03 0.03 -0.01 0.00
O10 3.27 -1.16 -3.62 0.00 0.00 0.00 -0.02 -0.02 0.02 0.00
O11 2.69 -3.20 -3.17 0.00 0.00 0.00 -0.01 -0.02 0.00 0.00
C12 1.25 -2.45 -1.00 0.00 0.00 0.00 0.01 0.00 -0.02 0.00
C13 0.54 -1.98 0.10 0.00 0.00 0.00 0.00 -0.01 0.01 0.00
O14 -2.09 1.16 0.64 0.00 0.00 0.00 0.11 0.01 0.07 0.00
C15 -2.70 -0.07 0.28 0.00 0.00 0.00 0.01 -0.01 -0.03 0.00
H16 -1.30 3.67 0.14 -0.02 0.05 -0.32 0.26 -0.56 4.28 0.70
H17 -0.68 4.30 1.99 0.00 0.00 0.00 0.04 0.05 -0.32 0.00
H18 -2.23 3.43 1.94 0.00 0.00 0.00 -0.02 0.00 -0.33 0.00
H19 0.46 0.06 2.44 0.00 0.00 0.00 -0.01 0.00 -0.01 0.00
H20 -0.93 -0.92 1.98 0.00 0.00 0.00 -0.01 0.00 0.01 0.00
H21 1.19 1.33 -0.14 0.00 0.00 0.00 0.00 0.01 0.00 0.00
H22 2.47 0.52 -2.12 0.00 0.00 0.00 -0.01 -0.01 0.02 0.00
H23 1.28 -3.49 -1.26 0.00 0.00 0.00 0.00 0.00 0.00 0.00
H24 -0.01 -2.69 0.71 0.00 0.00 0.00 0.00 0.00 0.00 0.00
H25 -2.02 -0.69 -0.31 0.00 0.00 0.00 0.00 0.00 0.00 0.00
H26 -3.04 -0.62 1.16 0.00 0.00 0.00 0.00 0.00 0.01 0.00
H27 -3.56 0.19 -0.33 0.00 0.00 0.00 0.00 0.00 -0.01 0.00

Sum of the work: 0.70 eV. Energy above the relaxed shape: 0.97 eV

C#CCc1ccnc(-c2ccc(C)cc2)n1

atom x y z dx dy dz Fx Fy Fz work
C1 4.82 2.73 2.68 -0.06 0.06 -0.01 0.70 0.44 0.86 0.01
C2 4.15 2.09 1.88 -0.06 0.00 0.00 2.73 2.00 2.16 0.08
C3 3.45 1.37 0.93 0.05 -0.01 0.03 -3.57 1.99 -2.99 0.14
C4 1.98 1.18 1.35 0.01 0.06 0.02 0.40 -1.44 -1.57 0.06
C5 1.48 1.44 2.58 0.00 -0.01 0.00 -1.64 0.31 1.24 0.00
C6 0.06 1.11 2.79 -0.09 -0.03 -0.03 6.56 3.47 5.21 0.43
N7 -0.60 0.56 1.93 0.03 0.01 0.02 -4.62 -3.69 -4.61 0.13
C8 -0.05 0.21 0.75 0.01 -0.05 0.02 3.15 2.18 -1.40 0.05
C9 -0.87 -0.35 -0.32 0.03 0.05 -0.03 -2.23 -0.77 3.27 0.10
C10 -0.40 -0.71 -1.51 -0.02 0.01 0.03 2.46 0.02 -2.94 0.07
C11 -1.21 -1.32 -2.47 -0.04 0.03 0.02 0.28 -0.75 -1.40 0.03
C12 -2.54 -1.66 -2.24 -0.04 0.00 -0.02 3.32 2.34 2.14 0.09
C13 -3.33 -2.29 -3.22 0.04 0.02 0.04 -2.95 -2.79 -1.43 0.12
C14 -2.96 -1.24 -0.94 0.06 0.10 0.03 -5.12 -3.35 -3.44 0.37
C15 -2.22 -0.73 -0.02 0.01 -0.02 -0.01 3.65 2.68 2.44 0.02
N16 1.25 0.57 0.38 0.04 0.05 -0.03 -2.38 -0.69 1.40 0.09
H17 5.47 3.28 3.43 -0.01 0.09 0.03 -1.47 -1.14 -1.61 0.07
H18 3.84 0.44 0.67 -0.02 0.02 0.01 0.81 -1.69 -0.23 0.03
H19 3.33 1.94 -0.12 -0.04 0.00 -0.08 0.58 -0.97 2.19 0.10
H20 2.10 1.90 3.35 0.00 -0.03 0.03 -0.38 -0.15 -0.14 0.00
H21 -0.30 1.32 3.82 0.01 -0.05 0.05 -0.32 -0.09 -0.85 0.02
H22 0.67 -0.48 -1.75 0.01 0.00 0.00 -1.04 -0.26 0.12 0.01
H23 -0.76 -1.58 -3.46 -0.01 0.02 0.00 -0.36 0.22 0.95 0.00
H24 -4.03 -3.08 -2.77 0.06 -0.09 0.04 0.60 1.36 -0.54 0.05
H25 -2.84 -2.85 -4.02 -0.07 0.03 -0.05 0.91 -0.05 0.31 0.04
H26 -3.90 -1.60 -3.84 0.02 -0.04 -0.01 -0.61 0.42 0.35 0.02
H27 -4.04 -1.49 -0.73 0.01 0.09 0.01 0.95 0.30 0.08 -0.02
H28 -2.56 -0.51 0.96 0.08 -0.05 0.00 -0.39 0.08 0.43 0.02

Sum of the work: 2.12 eV. Energy above the relaxed shape: 2.04 eV